## Computed isomers of C5H4BrNO2 (gas phase, 298.15 K, from a machine-learned potential, ±0.018 eV)

isomer: enthalpy above the lowest of these (eV)
O=C(O)c1ccc(Br)[nH]1: 0.000
NC(=O)c1ccc(Br)o1: 0.649
NC(=O)c1cocc1Br: 0.723
CC(=O)c1coc(Br)n1: 1.121
N#C[C@@H](O)/C=C/C(=O)Br: 1.560
CC(=O)c1cc(Br)no1: 2.146